Computed conformers (isolated molecules, atoms numbered as in the SMILES, hydrogens last, ±0.4 kJ/mol):

**C#C[C@H]1C[C@@H]1/C=C/[S@](C)=O**

conformer	shape	relative energy (kJ/mol)
1	C4-C5-C6-C7 148°; C6-C7-S8-C9 117°	0.0
2	C4-C5-C6-C7 148°; C6-C7-S8-C9 -124°	6.7
3	C4-C5-C6-C7 -89°; C6-C7-S8-C9 119°	7.0
4	C4-C5-C6-C7 15°; C6-C7-S8-C9 -122°	11.1

**O=N[C@H](CCl)c1ccco1**

conformer	shape	relative energy (kJ/mol)
1	O1-N2-C3-C4 -132°; N2-C3-C4-Cl5 66°; N2-C3-C6-C7 -96°	0.0
2	O1-N2-C3-C4 7°; N2-C3-C4-Cl5 173°; N2-C3-C6-C7 -106°	1.0
3	O1-N2-C3-C4 8°; N2-C3-C4-Cl5 172°; N2-C3-C6-C7 79°	4.6
4	O1-N2-C3-C4 -24°; N2-C3-C4-Cl5 -67°; N2-C3-C6-C7 1°	6.7
5	O1-N2-C3-C4 -145°; N2-C3-C4-Cl5 -65°; N2-C3-C6-C7 -17°	11.9

**CNc1nnoc1CP(CC(=O)OC)CC(=O)OC**

conformer	shape	relative energy (kJ/mol)
1	C1-N2-C3-N4 14°; O6-C7-C8-P9 69°; C7-C8-P9-C10 -45°; C8-P9-C10-C11 -178°; P9-C10-C11-O12 -34°; hydrogen bond N2-H···O17 2.06 Å	0.0
2	C1-N2-C3-N4 -34°; O6-C7-C8-P9 -91°; C7-C8-P9-C10 172°; C8-P9-C10-C11 52°; P9-C10-C11-O12 -43°	1.8
3	C1-N2-C3-N4 84°; O6-C7-C8-P9 -79°; C7-C8-P9-C10 -173°; C8-P9-C10-C11 -54°; P9-C10-C11-O12 -102°	8.2
4	C1-N2-C3-N4 -15°; O6-C7-C8-P9 135°; C7-C8-P9-C10 -77°; C8-P9-C10-C11 69°; P9-C10-C11-O12 -120°	15.6
5	C1-N2-C3-N4 -16°; O6-C7-C8-P9 -82°; C7-C8-P9-C10 -44°; C8-P9-C10-C11 -166°; P9-C10-C11-O12 108°	16.1

**Cn1ccnc1[C@](O)(n1nnc(N)n1)C(C)(C)CC(F)F**

conformer	shape	relative energy (kJ/mol)
1	N5-C6-C7-O8 -131°; C6-C7-O8-H27 -158°; C6-C7-N9-N10 141°; N11-C12-N13-H28 25°; C6-C7-C15-C16 -59°	0.0
2	N5-C6-C7-O8 -118°; C6-C7-O8-H27 -159°; C6-C7-N9-N10 -38°; N11-C12-N13-H28 -155°; C6-C7-C15-C16 175°	1.3
3	N5-C6-C7-O8 -131°; C6-C7-O8-H27 -159°; C6-C7-N9-N10 -33°; N11-C12-N13-H28 -23°; C6-C7-C15-C16 -59°	1.4
4	N5-C6-C7-O8 -21°; C6-C7-O8-H27 2°; C6-C7-N9-N10 36°; N11-C12-N13-H28 25°; C6-C7-C15-C16 -167°; hydrogen bond O8-H···N5 1.97 Å	4.6
5	N5-C6-C7-O8 -138°; C6-C7-O8-H27 -153°; C6-C7-N9-N10 144°; N11-C12-N13-H28 -157°; C6-C7-C15-C16 -172°; hydrogen bond O8-H···N10 2.12 Å	7.6

**OCCOC(=S)COC(F)(F)F**

conformer	shape	relative energy (kJ/mol)
1	H13-O1-C2-C3 64°; O1-C2-C3-O4 -63°; C2-C3-O4-C5 -179°; C3-O4-C5-S6 -1°; O4-C5-C7-O8 -23°	0.0
2	H13-O1-C2-C3 70°; O1-C2-C3-O4 -63°; C2-C3-O4-C5 -86°; C3-O4-C5-S6 -5°; O4-C5-C7-O8 -24°	0.9
3	H13-O1-C2-C3 -61°; O1-C2-C3-O4 64°; C2-C3-O4-C5 -176°; C3-O4-C5-S6 -4°; O4-C5-C7-O8 -41°	2.1
4	H13-O1-C2-C3 59°; O1-C2-C3-O4 -64°; C2-C3-O4-C5 -91°; C3-O4-C5-S6 1°; O4-C5-C7-O8 20°	5.3
5	H13-O1-C2-C3 62°; O1-C2-C3-O4 -61°; C2-C3-O4-C5 -87°; C3-O4-C5-S6 -8°; O4-C5-C7-O8 -53°	5.9

**CCn1cncc1C#Cc1ccccc1**

conformer	shape	relative energy (kJ/mol)
1	C1-C2-N3-C4 102°	0.0
2	C1-C2-N3-C4 -100°	2.3